## Conformers, computed (gas phase, atoms numbered as in the SMILES, hydrogens last, machine-learned potential, ±0.4 kJ/mol)

### COc1cccc(/C=C\CC=O)c1

conformer	shape	relative energy (kJ/mol)
1	C1-O2-C3-C4 -179°; C6-C7-C8-C9 -144°; C8-C9-C10-C11 -103°; C9-C10-C11-O12 118°	0.00
2	C1-O2-C3-C4 -178°; C6-C7-C8-C9 -131°; C8-C9-C10-C11 -102°; C9-C10-C11-O12 16°	4.18
3	C1-O2-C3-C4 176°; C6-C7-C8-C9 -150°; C8-C9-C10-C11 44°; C9-C10-C11-O12 -151°	5.77
4	C1-O2-C3-C4 1°; C6-C7-C8-C9 -37°; C8-C9-C10-C11 103°; C9-C10-C11-O12 -119°	5.98
5	C1-O2-C3-C4 180°; C6-C7-C8-C9 37°; C8-C9-C10-C11 -102°; C9-C10-C11-O12 120°	5.99

### C=Cc1cc2c(cn1)CCSCC2

conformer	shape	relative energy (kJ/mol)
1	C1-C2-C3-C4 -180°	0.00
2	C1-C2-C3-C4 -1°	2.56
3	C1-C2-C3-C4 179°	14.05
4	C1-C2-C3-C4 3°	16.95

### C=C(C)[C@H]1O[C@H]1CO

conformer	shape	relative energy (kJ/mol)
1	C1-C2-C4-O5 4°; O5-C6-C7-O8 161°; C6-C7-O8-H18 -72°	0.00
2	C1-C2-C4-O5 13°; O5-C6-C7-O8 161°; C6-C7-O8-H18 75°	1.47
3	C1-C2-C4-O5 -127°; O5-C6-C7-O8 -75°; C6-C7-O8-H18 60°	3.13
4	C1-C2-C4-O5 -159°; O5-C6-C7-O8 154°; C6-C7-O8-H18 -69°	4.45
5	C1-C2-C4-O5 -144°; O5-C6-C7-O8 23°; C6-C7-O8-H18 -35°; hydrogen bond O8-H···O5 2.13 Å	7.43